Proton affinities, computed (isolated molecules, 298.15 K, from a machine-learned potential, ±2 kJ/mol)

O=CC(Cl)NC(=O)c1ccccc1

| ion formed | atom | proton affinity (kJ/mol) |
| --- | --- | --- |
| O=CC(Cl)NC(=[OH+])c1ccccc1 | O | 875.8 |

O=C(Cc1ccccc1)OO[N+](=O)[O-]

| ion formed | atom | proton affinity (kJ/mol) |
| --- | --- | --- |
| O=[N+]([O-])OOC(=[OH+])Cc1ccccc1 | O | 790.2 |

NC1NCCO1

| ion formed | atom | proton affinity (kJ/mol) |
| --- | --- | --- |
| NC1[NH2+]CCO1 | N | 930.3 |
| [NH3+]C1NCCO1 | N | 919.5 |